Reaction enthalpies from bond strengths, calculated (gas phase, 298.15 K, bond dissociation enthalpies in kJ/mol, ±2 kJ/mol)

CC#CCOC(=O)C=COC + hydrogen sulfide, S -> COC=CC(=O)OCS + propyne, C#CC; broken C-C in CC#CCOC(=O)C=COC 504.3, S-H in hydrogen sulfide, S 380.5; formed C-S in COC=CC(=O)OCS 310.6, C-H in propyne, C#CC 558.1; ΔH 884.8 - 868.7 = 16.1 kJ/mol